## Enthalpies of isomers, calculated (gas phase, 298.15 K)

### C7H10 (±1.4 kJ/mol)

isomer               ΔH relative to the lowest isomer listed (kJ/mol)
C=C(C)C1=CCC1        0
C=C(C)[C@@H]1C=CC1   27
C=CCC1=CCC1          32
C1=C[C@@H](C2CC2)C1  66
C=CCC1=C[C@@H]1C     124
C1=C(C2CCC2)C1       147

### C13H24O3 (±1.1 kJ/mol)

isomer                          ΔH relative to the lowest isomer listed (kJ/mol)
OCCOCC[C@@H]1CCC[C@H]1OC1CCC1   0
OCCOCC[C@@H]1CCC[C@@H]1OC1CCC1  5

### C10H12F2N4O3S2 (±1.3 kJ/mol)

isomer                                               ΔH relative to the lowest isomer listed (kJ/mol)
NNc1cnncc1S(=O)(=O)[C@@H]1[C@@H](C=O)CS[C@H]1C(F)F   0
NNc1cnncc1S(=O)(=O)[C@@H]1[C@@H](C(F)F)SC[C@@H]1C=O  9
NNc1cnncc1S(=O)(=O)[C@H]1[C@@H](C(F)F)SC[C@@H]1C=O   16
NNc1cnncc1S(=O)(=O)[C@@H]1[C@H](C=O)CS[C@@H]1C(F)F   25

### C12H22N2O2S (±3 kJ/mol)

isomer                                            ΔH relative to the lowest isomer listed (kJ/mol)
O=S(=O)(N[C@@H]1CC[C@@H]2CC[C@@H]21)C1CCNCC1      0
O=S(=O)(N[C@@]12CC[C@@H]1CCNC2)C1CCCC1            3
C1CC[C@@H]2OCS[C@@H]2C[C@H](N[C@@H]2NCCO2)C1      24
CS[C@@](C)(O[C@@H]1COCN[C@@H](C#N)C1)C(C)C        29
O=S(=O)([C@@H]1CCCNCC1)[C@@H]1CN[C@@H]2CC[C@H]12  61

### C15H20S3 (±1.2 kJ/mol)

isomer                                   ΔH relative to the lowest isomer listed (kJ/mol)
C=C[C@@]12CCSC[C@H]1SCC[C@H]2Cc1cccs1    0
C=C[C@@]12CCSC[C@H]1SCC[C@@H]2Cc1cccs1   6
C=C[C@@]12CCSC[C@@H]1SCC[C@@H]2Cc1cccs1  11
C=C[C@@]12CCSC[C@@H]1SCC[C@H]2Cc1cccs1   15

### C9H15N3OS (±1 kJ/mol)

isomer                           ΔH relative to the lowest isomer listed (kJ/mol)
CC[C@@]1([C@H](C)c2nnsn2)CCCO1   0
CC[C@@]1([C@@H](C)c2nnsn2)CCCO1  1

### C5H9NO4S (±0.9 kJ/mol)

isomer                            ΔH relative to the lowest isomer listed (kJ/mol)
CO[C@@H]1C(=O)N[C@@H]1S(C)(=O)=O  0
CO[C@@H]1C(=O)N[C@H]1S(C)(=O)=O   3

### C4H11NSi (±0.7 kJ/mol)

isomer          ΔH relative to the lowest isomer listed (kJ/mol)
NC/C=C/C[SiH3]  0
NC/C=C\C[SiH3]  4